# Calculated reaction enthalpies from bond strengths (gas phase, 298.15 K, bond dissociation enthalpies in kJ/mol, ±2 kJ/mol)

CCc1cncnc1 + CCl -> C + CCc1cnc(Cl)nc1; broken H-C in CCc1cncnc1 456.4, C-Cl in CCl 349.7; formed H-C in C 438.0, C-Cl in CCc1cnc(Cl)nc1 391.9; ΔH 806.1 - 829.9 = -23.8 kJ/mol

CCc1ncc(-c2ccccc2)cn1 + OO -> CCc1ncc(O)cn1 + Oc1ccccc1; broken C-C in CCc1ncc(-c2ccccc2)cn1 501.0, O-O in OO 209.5; formed C-O in CCc1ncc(O)cn1 464.4, C-O in Oc1ccccc1 465.9; ΔH 710.5 - 930.3 = -219.8 kJ/mol

CCc1ncc(C#N)cn1 + Cl -> CCCl + N#Cc1cncnc1; broken C-C in CCc1ncc(C#N)cn1 432.5, Cl-H in Cl 431.1; formed C-Cl in CCCl 354.2, C-H in N#Cc1cncnc1 459.8; ΔH 863.6 - 814.0 = 49.6 kJ/mol

CCc1ncc(C(C)C)cn1 + ClCl -> CCc1ncc(C(C)C)c(Cl)n1 + Cl; broken C-H in CCc1ncc(C(C)C)cn1 438.9, Cl-Cl in ClCl 242.0; formed C-Cl in CCc1ncc(C(C)C)c(Cl)n1 381.2, H-Cl in Cl 431.1; ΔH 680.9 - 812.3 = -131.4 kJ/mol